Deprotonation enthalpies of CC(=O)OCC(=O)CS, calculated (isolated molecules, 298.15 K, ±2 kJ/mol):

ion formed	atom	deprotonation enthalpy (kJ/mol)
CC(=O)OCC(=O)C[S-]	S	1418.3
CC(=O)OCC(=O)[CH-]S	C	1460.1
CC(=O)O[CH-]C(=O)CS	C	1467.9
[CH2-]C(=O)OCC(=O)CS	C	1496.0